Bonds broken and formed, calculated (isolated molecules, 298.15 K, bond dissociation enthalpies in kJ/mol, machine-learned potential, ±2 kJ/mol):

CC(=O)NC=CCC(C)(C)C + O → CC(=O)O + CC(C)(C)CC=CN: ΔH 17 kJ/mol
  broken: C-N in CC(=O)NC=CCC(C)(C)C 340, O-H in O 496
  formed: C-O in CC(=O)O 457, N-H in CC(C)(C)CC=CN 362